Computed bond strengths (isolated molecules, 298.15 K, ±1.8 kJ/mol)

**CC(C)C[SiH3]**

bond: radicals formed | bond dissociation enthalpy (kJ/mol)
C-H: [CH2]C(C)C[SiH3] + [H] | 426.3
C-H: CC(C)[CH][SiH3] + [H] | 408.3
C-H: C[C](C)C[SiH3] + [H] | 396.3
Si-H: CC(C)C[SiH2] + [H] | 386.3
C-C: [CH3] + C[CH]C[SiH3] | 359.9
C-Si: [CH2]C(C)C + [SiH3] | 357.4
C-C: C[CH]C + [CH2][SiH3] | 353.8

**CC(C)[SiH2]CC#N**

C-C: [CH2][SiH2]C(C)C + [C]#N | 505.2
C-H: [CH2]C(C)[SiH2]CC#N + [H] | 413.8
Si-H: CC(C)[SiH]CC#N + [H] | 391.2
C-H: C[C](C)[SiH2]CC#N + [H] | 390.1
C-H: CC(C)[SiH2][CH]C#N + [H] | 388.7
C-Si: C[CH]C + N#CC[SiH2] | 357.3
C-C: [CH3] + C[CH][SiH2]CC#N | 352.9
C-Si: CC(C)[SiH2] + [CH2]C#N | 350.4